## Effects of one substituent, computed (isolated molecules, 298.15 K, from a machine-learned potential, ±0.5 kcal/mol)

### Bond dissociation enthalpy

substituent: molecule, product, bond dissociation enthalpy (kcal/mol)
bromo: CSN1CCC(Br)C1, CSN1[CH]C(Br)CC1 + [H], 83.3
chloro: CSN1CCC(Cl)C1, CSN1[CH]C(Cl)CC1 + [H], 86.7
mercapto: CSN1CCC(S)C1, CSN1[CH]C(S)CC1 + [H], 87.4
nitro: CSN1CCC([N+](=O)[O-])C1, CSN1[CH]C([N+](=O)[O-])CC1 + [H], 87.7
fluoro: CSN1CCC(F)C1, CSN1[CH]C(F)CC1 + [H], 88.9
acetyl: CSN1CCC(C(C)=O)C1, CSN1[CH]C(C(C)=O)CC1 + [H], 89.0
methoxy: COC1CCN(SC)C1, COC1[CH]N(SC)CC1 + [H], 89.2
hydroxy: CSN1CCC(O)C1, CSN1[CH]C(O)CC1 + [H], 89.3
acetoxy: CSN1CCC(OC(C)=O)C1, CSN1[CH]C(OC(C)=O)CC1 + [H], 89.8
methoxycarbonyl: COC(=O)C1CCN(SC)C1, COC(=O)C1[CH]N(SC)CC1 + [H], 89.8
methylthio: CSC1CCN(SC)C1, CSC1[CH]N(SC)CC1 + [H], 90.0
benzyl: CSN1CCC(Cc2ccccc2)C1, CSN1[CH]C(Cc2ccccc2)CC1 + [H], 90.3
trifluoromethyl: CSN1CCC(C(F)(F)F)C1, CSN1[CH]C(C(F)(F)F)CC1 + [H], 90.4
carboxy: CSN1CCC(C(=O)O)C1, CSN1[CH]C(C(=O)O)CC1 + [H], 90.4
formyl: CSN1CCC(C=O)C1, CSN1[CH]C(C=O)CC1 + [H], 90.5
vinyl: C=CC1CCN(SC)C1, C=CC1[CH]N(SC)CC1 + [H], 90.5
cyano: CSN1CCC(C#N)C1, CSN1[CH]C(C#N)CC1 + [H], 90.6
cyclopropyl: CSN1CCC(C2CC2)C1, CSN1[CH]C(C2CC2)CC1 + [H], 90.7
methylsulfonyl: CSN1CCC(S(C)(=O)=O)C1, CSN1[CH]C(S(C)(=O)=O)CC1 + [H], 90.8
aminomethyl: CSN1CCC(CN)C1, CSN1[CH]C(CN)CC1 + [H], 90.8
phenyl: CSN1CCC(c2ccccc2)C1, CSN1[CH]C(c2ccccc2)CC1 + [H], 90.8
H: CSN1CCCC1, CSN1[CH]CCC1 + [H], 90.9
tert-butyl: CSN1CCC(C(C)(C)C)C1, CSN1[CH]C(C(C)(C)C)CC1 + [H], 91.0
acetamido: CSN1CCC(NC(C)=O)C1, CSN1[CH]C(NC(C)=O)CC1 + [H], 91.0
ethynyl: C#CC1CCN(SC)C1, C#CC1[CH]N(SC)CC1 + [H], 91.0
ethyl: CCC1CCN(SC)C1, CCC1[CH]N(SC)CC1 + [H], 91.2
carbamoyl: CSN1CCC(C(N)=O)C1, CSN1[CH]C(C(N)=O)CC1 + [H], 91.2
hydroxymethyl: CSN1CCC(CO)C1, CSN1[CH]C(CO)CC1 + [H], 91.3
methyl: CSN1CCC(C)C1, CSN1[CH]C(C)CC1 + [H], 91.3
dimethylamino: CSN1CCC(N(C)C)C1, CSN1[CH]C(N(C)C)CC1 + [H], 91.3
isopropyl: CSN1CCC(C(C)C)C1, CSN1[CH]C(C(C)C)CC1 + [H], 91.4
amino: CSN1CCC(N)C1, CSN1[CH]C(N)CC1 + [H], 91.9

### Proton affinity

substituent: molecule, product, proton affinity (kcal/mol)
nitro: CCc1ncccc1[N+](=O)[O-], CCc1[nH+]cccc1[N+](=O)[O-], 214.5
cyano: CCc1ncccc1C#N, CCc1[nH+]cccc1C#N, 216.0
methylsulfonyl: CCc1ncccc1S(C)(=O)=O, CCc1[nH+]cccc1S(C)(=O)=O, 219.5
trifluoromethyl: CCc1ncccc1C(F)(F)F, CCc1[nH+]cccc1C(F)(F)F, 219.8
fluoro: CCc1ncccc1F, CCc1[nH+]cccc1F, 222.5
formyl: CCc1ncccc1C=O, CCc1[nH+]cccc1C=O, 222.7
chloro: CCc1ncccc1Cl, CCc1[nH+]cccc1Cl, 223.4
bromo: CCc1ncccc1Br, CCc1[nH+]cccc1Br, 223.8
carboxy: CCc1ncccc1C(=O)O, CCc1[nH+]cccc1C(=O)O, 224.6
acetyl: CCc1ncccc1C(C)=O, CCc1[nH+]cccc1C(C)=O, 226.0
carbamoyl: CCc1ncccc1C(N)=O, CCc1[nH+]cccc1C(N)=O, 226.2
ethynyl: C#Cc1cccnc1CC, C#Cc1ccc[nH+]c1CC, 226.5
methoxycarbonyl: CCc1ncccc1C(=O)OC, CCc1[nH+]cccc1C(=O)OC, 227.0
H: CCc1ccccn1, CCc1cccc[nH+]1, 227.3
mercapto: CCc1ncccc1S, CCc1[nH+]cccc1S, 227.6
acetoxy: CCc1ncccc1OC(C)=O, CCc1[nH+]cccc1OC(C)=O, 227.9
hydroxy: CCc1ncccc1O, CCc1[nH+]cccc1O, 229.1
acetamido: CCc1ncccc1NC(C)=O, CCc1[nH+]cccc1NC(C)=O, 229.6
vinyl: C=Cc1cccnc1CC, C=Cc1ccc[nH+]c1CC, 230.2
hydroxymethyl: CCc1ncccc1CO, CCc1[nH+]cccc1CO, 230.2
phenyl: CCc1ncccc1-c1ccccc1, CCc1[nH+]cccc1-c1ccccc1, 231.0
methyl: CCc1ncccc1C, CCc1[nH+]cccc1C, 231.3
ethyl: CCc1cccnc1CC, CCc1ccc[nH+]c1CC, 231.8
methoxy: CCc1ncccc1OC, CCc1[nH+]cccc1OC, 231.9
methylthio: CCc1ncccc1SC, CCc1[nH+]cccc1SC, 232.2
benzyl: CCc1ncccc1Cc1ccccc1, CCc1[nH+]cccc1Cc1ccccc1, 232.3
isopropyl: CCc1ncccc1C(C)C, CCc1[nH+]cccc1C(C)C, 232.3
cyclopropyl: CCc1ncccc1C1CC1, CCc1[nH+]cccc1C1CC1, 232.4
tert-butyl: CCc1ncccc1C(C)(C)C, CCc1[nH+]cccc1C(C)(C)C, 232.6
aminomethyl: CCc1ncccc1CN, CCc1[nH+]cccc1CN, 232.8
amino: CCc1ncccc1N, CCc1[nH+]cccc1N, 233.3
dimethylamino: CCc1ncccc1N(C)C, CCc1[nH+]cccc1N(C)C, 233.8